## Enthalpies of isomers, computed (gas phase, 298.15 K, machine-learned potential, ±0.2 kcal/mol)

### C4H9NO2

| isomer | relative enthalpy (kcal/mol) |
| --- | --- |
| COC[C@@H](C)N=O | 57.4 |
| N[C@@H]1C[C@H](O)CO1 | 0.0 |

### C9H16N2

| isomer | relative enthalpy (kcal/mol) |
| --- | --- |
| C#CC[C@@H](C)[C@H]1CCNCN1 | 5.1 |
| C#CC[C@@H](C)[C@@H]1CCNCN1 | 0.0 |

### C9H14N2

| isomer | relative enthalpy (kcal/mol) |
| --- | --- |
| C=C[C@@H](CC#N)C[C@H](N)C=C | 0.5 |
| C=C[C@@H](CC#N)C[C@@H](N)C=C | 0.0 |

### C10H11ClO

| isomer | relative enthalpy (kcal/mol) |
| --- | --- |
| OC[C@@H]1C[C@@H]1c1ccc(Cl)cc1 | 0.4 |
| OC[C@@H]1C[C@H]1c1ccc(Cl)cc1 | 0.0 |